**Isomers, calculated (isolated molecules, 298.15 K)**

**C10H11BrO (±0.2 kcal/mol)**

isomer: relative enthalpy (kcal/mol)
COc1cccc(/C=C/CBr)c1: 0.0
COc1cccc(/C=C\CBr)c1: 0.6

**C5H5BrF2O2 (±0.2 kcal/mol)**

O=C(/C=C/[C@@H](O)Br)C(F)F: 0.0
O=C(/C=C\[C@@H](O)Br)C(F)F: 0.2

**C5H11NO2S (±0.4 kcal/mol)**

CS(=O)(=O)N1CCCC1: 0.0
CS(=O)(=O)[C@@H]1CCNC1: 4.1
CSN1CCO[C@@H](O)C1: 12.3
OC[C@@H]1CN(S)CCO1: 16.8
CON1CCO[C@@H](S)C1: 47.3

**C12H16BN3O3S (±0.3 kcal/mol)**

OB(O)[C@@H]1CNC[C@@H](OCc2cccc3nsnc23)C1: 0.0
OB(O)[C@@H]1CNC[C@H](OCc2cccc3nsnc23)C1: 5.3